Computed bond strengths (isolated molecules, 298.15 K, from a machine-learned potential, ±0.4 kcal/mol)

**CCCC(C)(C)C=O**

| bond | radicals formed | bond dissociation enthalpy (kcal/mol) |
| --- | --- | --- |
| C-C | [CH3] + [CH2]CC(C)(C)C=O | 89.2 |
| C-C | [CH2]C + [CH2]C(C)(C)C=O | 88.1 |
| C-C | [CH2]CC + C[C](C)C=O | 75.3 |
| C-C | CCC[C](C)C=O + [CH3] | 76.3 |
| C-C | CCC[C](C)C + [CH]=O | 81.2 |
| C-H | [CH2]CCC(C)(C)C=O + [H] | 101.6 |
| C-H | C[CH]CC(C)(C)C=O + [H] | 98.3 |
| C-H | CC[CH]C(C)(C)C=O + [H] | 98.1 |
| C-H | [CH2]C(C)(C=O)CCC + [H] | 101.7 |
| C-H | CCCC(C)(C)[C]=O + [H] | 89.0 |

**Oc1ccc(Cl)[nH]1**

| bond | radicals formed | bond dissociation enthalpy (kcal/mol) |
| --- | --- | --- |
| C-O | [OH] + Clc1cc[c][nH]1 | 115.4 |
| C-Cl | Oc1cc[c][nH]1 + [Cl] | 101.7 |
| O-H | [O]c1ccc(Cl)[nH]1 + [H] | 66.8 |
| C-H | Oc1[c]cc(Cl)[nH]1 + [H] | 120.4 |
| C-H | Oc1c[c]c(Cl)[nH]1 + [H] | 120.6 |
| N-H | OC1=CC=C(Cl)[N]1 + [H] | 75.6 |

**CCC(=O)CC(C)(C)C**

| bond | radicals formed | bond dissociation enthalpy (kcal/mol) |
| --- | --- | --- |
| C-C | [CH3] + [CH2]C(=O)CC(C)(C)C | 84.2 |
| C-C | [CH2]C + CC(C)(C)C[C]=O | 82.4 |
| C-C | CC[C]=O + [CH2]C(C)(C)C | 83.3 |
| C-C | [CH2]C(=O)CC + C[C](C)C | 80.3 |
| C-C | CCC(=O)C[C](C)C + [CH3] | 86.1 |
| C-H | [CH2]CC(=O)CC(C)(C)C + [H] | 101.6 |
| C-H | C[CH]C(=O)CC(C)(C)C + [H] | 90.9 |
| C-H | CCC(=O)[CH]C(C)(C)C + [H] | 92.4 |
| C-H | [CH2]C(C)(C)CC(=O)CC + [H] | 102.3 |

**C#CC(C)(C)CN**

| bond | radicals formed | bond dissociation enthalpy (kcal/mol) |
| --- | --- | --- |
| C-C | [C]#C + C[C](C)CN | 123.5 |
| C-C | C#C[C](C)CN + [CH3] | 77.7 |
| C-C | C#C[C](C)C + [CH2]N | 70.2 |
| C-N | C#CC([CH2])(C)C + [NH2] | 88.1 |
| C-H | [C]#CC(C)(C)CN + [H] | 132.8 |
| C-H | C#CC([CH2])(C)CN + [H] | 103.1 |
| C-H | C#CC(C)(C)[CH]N + [H] | 92.9 |
| N-H | C#CC(C)(C)C[NH] + [H] | 100.7 |

**C=CC(C=O)C(C)(C)C**

| bond | radicals formed | bond dissociation enthalpy (kcal/mol) |
| --- | --- | --- |
| C-C | [CH]=C + CC(C)(C)[CH]C=O | 89.6 |
| C-C | C=C[CH]C(C)(C)C + [CH]=O | 66.6 |
| C-C | C=C[CH]C=O + C[C](C)C | 64.6 |
| C-C | C=CC(C=O)[C](C)C + [CH3] | 85.9 |
| C-H | [CH]=CC(C=O)C(C)(C)C + [H] | 111.0 |
| C-H | C=[C]C(C=O)C(C)(C)C + [H] | 107.2 |
| C-H | C=C[C](C=O)C(C)(C)C + [H] | 81.6 |
| C-H | C=CC([C]=O)C(C)(C)C + [H] | 88.1 |
| C-H | [CH2]C(C)(C)C(C=C)C=O + [H] | 101.8 |

**FC1CCC1F**

| bond | radicals formed | bond dissociation enthalpy (kcal/mol) |
| --- | --- | --- |
| C-F | [F] + FC1[CH]CC1 | 116.3 |
| C-H | F[C]1CCC1F + [H] | 101.0 |
| C-H | FC1[CH]CC1F + [H] | 102.1 |

**N=C[SiH3]**

| bond | radicals formed | bond dissociation enthalpy (kcal/mol) |
| --- | --- | --- |
| C-Si | [CH]=N + [SiH3] | 78.6 |
| N-H | [N]=C[SiH3] + [H] | 82.9 |
| C-H | N=[C][SiH3] + [H] | 87.8 |
| Si-H | N=C[SiH2] + [H] | 89.8 |

**CC(C)CCCCCF**

| bond | radicals formed | bond dissociation enthalpy (kcal/mol) |
| --- | --- | --- |
| C-C | [CH3] + C[CH]CCCCCF | 87.9 |
| C-C | C[CH]C + [CH2]CCCCF | 87.2 |
| C-C | [CH2]C(C)C + [CH2]CCCF | 88.7 |
| C-C | [CH2]CC(C)C + [CH2]CCF | 88.9 |
| C-C | [CH2]CCC(C)C + [CH2]CF | 90.1 |
| C-C | [CH2]CCCC(C)C + [CH2]F | 91.9 |
| C-F | [CH2]CCCCC(C)C + [F] | 113.2 |
| C-H | [CH2]C(C)CCCCCF + [H] | 101.8 |
| C-H | C[C](C)CCCCCF + [H] | 97.0 |
| C-H | CC(C)[CH]CCCCF + [H] | 99.3 |
| C-H | CC(C)C[CH]CCCF + [H] | 98.5 |
| C-H | CC(C)CC[CH]CCF + [H] | 99.6 |
| C-H | CC(C)CCC[CH]CF + [H] | 99.8 |
| C-H | CC(C)CCCC[CH]F + [H] | 99.5 |